Conformers of CC(C)(C)CC(=O)/C=C\c1ccc([N+](=O)[O-])cc1, calculated (gas phase, atoms numbered as in the SMILES, hydrogens last, ±0.1 kcal/mol):

conformer: shape | energy above the lowest (kcal/mol)
1: C1-C2-C5-C6 -64°; C2-C5-C6-O7 11°; C5-C6-C8-C9 64°; C8-C9-C10-C11 36°; C12-C13-N14-O15 -180° | 0.00
2: C1-C2-C5-C6 64°; C2-C5-C6-O7 -81°; C5-C6-C8-C9 52°; C8-C9-C10-C11 35°; C12-C13-N14-O15 179° | 0.13
3: C1-C2-C5-C6 61°; C2-C5-C6-O7 90°; C5-C6-C8-C9 163°; C8-C9-C10-C11 144°; C12-C13-N14-O15 179° | 0.82
4: C1-C2-C5-C6 60°; C2-C5-C6-O7 90°; C5-C6-C8-C9 173°; C8-C9-C10-C11 -37°; C12-C13-N14-O15 177° | 0.83